# Conformers (computed, gas phase, atoms numbered as in the SMILES, hydrogens last, machine-learned potential, ±0.4 kJ/mol)

## NS(=O)(=O)[C@H]1CCC[C@@H](C(=O)Nc2ncns2)S1

conformer	shape	energy above the lowest (kJ/mol)
1	H19-N1-S2-O3 123°; N1-S2-C5-C6 -62°; C8-C9-C10-O11 -23°; C9-C10-N12-C13 -179°; C10-N12-C13-N14 175°; S2 on C5 axial; C10 on C9 axial	0.00
2	H19-N1-S2-O3 3°; N1-S2-C5-C6 -59°; C8-C9-C10-O11 -11°; C9-C10-N12-C13 179°; C10-N12-C13-N14 179°; S2 on C5 equatorial; C10 on C9 equatorial	9.51
3	H19-N1-S2-O3 3°; N1-S2-C5-C6 -58°; C8-C9-C10-O11 -90°; C9-C10-N12-C13 -176°; C10-N12-C13-N14 180°; S2 on C5 equatorial; C10 on C9 equatorial	10.81
4	H19-N1-S2-O3 -133°; N1-S2-C5-C6 66°; C8-C9-C10-O11 -13°; C9-C10-N12-C13 178°; C10-N12-C13-N14 179°; S2 on C5 equatorial; C10 on C9 equatorial	14.28
5	H19-N1-S2-O3 0°; N1-S2-C5-C6 68°; C8-C9-C10-O11 -91°; C9-C10-N12-C13 -176°; C10-N12-C13-N14 179°; S2 on C5 equatorial; C10 on C9 equatorial	14.89

## NS(=O)(=O)[C@H]1CCC[C@H](CCO)CC1

conformer	shape	energy above the lowest (kJ/mol)
1	H15-N1-S2-O3 5°; N1-S2-C5-C6 -67°; C8-C9-C10-C11 178°; C9-C10-C11-O12 -57°; C10-C11-O12-H29 -177°	0.00
2	H15-N1-S2-O3 -3°; N1-S2-C5-C6 -63°; C8-C9-C10-C11 57°; C9-C10-C11-O12 56°; C10-C11-O12-H29 177°	0.56
3	H15-N1-S2-O3 -131°; N1-S2-C5-C6 175°; C8-C9-C10-C11 57°; C9-C10-C11-O12 55°; C10-C11-O12-H29 63°	1.26
4	H15-N1-S2-O3 -131°; N1-S2-C5-C6 63°; C8-C9-C10-C11 58°; C9-C10-C11-O12 60°; C10-C11-O12-H29 -66°	1.76
5	H15-N1-S2-O3 -127°; N1-S2-C5-C6 -63°; C8-C9-C10-C11 164°; C9-C10-C11-O12 -60°; C10-C11-O12-H29 -64°	2.20

## NS(=O)(=O)[C@H]1CCC[C@@H](CCO)CC1

conformer	shape	energy above the lowest (kJ/mol)
1	H15-N1-S2-O3 -128°; N1-S2-C5-C6 170°; C8-C9-C10-C11 -57°; C9-C10-C11-O12 -56°; C10-C11-O12-H29 -177°	0.00
2	H15-N1-S2-O3 -129°; N1-S2-C5-C6 -65°; C8-C9-C10-C11 -178°; C9-C10-C11-O12 57°; C10-C11-O12-H29 179°	0.15
3	H15-N1-S2-O3 5°; N1-S2-C5-C6 59°; C8-C9-C10-C11 -160°; C9-C10-C11-O12 62°; C10-C11-O12-H29 65°	2.84
4	H15-N1-S2-O3 -1°; N1-S2-C5-C6 57°; C8-C9-C10-C11 -60°; C9-C10-C11-O12 -176°; C10-C11-O12-H29 57°	3.42
5	H15-N1-S2-O3 130°; N1-S2-C5-C6 -67°; C8-C9-C10-C11 -58°; C9-C10-C11-O12 -178°; C10-C11-O12-H29 59°	3.70

## NS(=O)(=O)[C@H]1CCC[C@H](CNCn2nccc2Cl)N1

conformer	shape	energy above the lowest (kJ/mol)
1	H20-N1-S2-O3 -5°; N1-S2-C5-C6 69°; C8-C9-C10-N11 180°; C9-C10-N11-C12 172°; C10-N11-C12-N13 57°; S2 on C5 axial; C10 on C9 equatorial	0.00
2	H20-N1-S2-O3 14°; N1-S2-C5-C6 -39°; C8-C9-C10-N11 -173°; C9-C10-N11-C12 -67°; C10-N11-C12-N13 -53°; S2 on C5 axial; C10 on C9 equatorial	1.26
3	H20-N1-S2-O3 3°; N1-S2-C5-C6 -171°; C8-C9-C10-N11 62°; C9-C10-N11-C12 -176°; C10-N11-C12-N13 55°; S2 on C5 equatorial; C10 on C9 axial	22.05
4	H20-N1-S2-O3 171°; N1-S2-C5-C6 176°; C8-C9-C10-N11 -64°; C9-C10-N11-C12 -168°; C10-N11-C12-N13 174°; S2 on C5 axial; C10 on C9 equatorial	22.34
5	H20-N1-S2-O3 129°; N1-S2-C5-C6 -171°; C8-C9-C10-N11 64°; C9-C10-N11-C12 169°; C10-N11-C12-N13 -75°; S2 on C5 equatorial; C10 on C9 axial	33.84

## NS(=O)(=O)[C@H]1CCC[C@H](CO)C1

conformer	shape	energy above the lowest (kJ/mol)
1	H13-N1-S2-O3 3°; N1-S2-C5-C6 61°; C8-C9-C10-O11 -62°; C9-C10-O11-H25 -180°; S2 on C5 axial; C10 on C9 equatorial	0.00
2	H13-N1-S2-O3 -5°; N1-S2-C5-C6 176°; C8-C9-C10-O11 61°; C9-C10-O11-H25 180°; S2 on C5 equatorial; C10 on C9 axial	0.38
3	H13-N1-S2-O3 2°; N1-S2-C5-C6 62°; C8-C9-C10-O11 60°; C9-C10-O11-H25 66°; S2 on C5 axial; C10 on C9 equatorial	0.49
4	H13-N1-S2-O3 -5°; N1-S2-C5-C6 -62°; C8-C9-C10-O11 -65°; C9-C10-O11-H25 -176°; S2 on C5 equatorial; C10 on C9 axial	1.67
5	H13-N1-S2-O3 127°; N1-S2-C5-C6 174°; C8-C9-C10-O11 176°; C9-C10-O11-H25 74°; S2 on C5 axial; C10 on C9 equatorial	2.91

## NS(=O)(=O)[C@H]1CCC[C@@H](/N=N/c2cccnc2)C1

conformer	shape	energy above the lowest (kJ/mol)
1	H19-N1-S2-O3 -129°; N1-S2-C5-C6 -62°; C8-C9-N10-N11 -113°; N10-N11-C12-C13 4°; S2 on C5 equatorial; N10 on C9 equatorial	0.00
2	H19-N1-S2-O3 -130°; N1-S2-C5-C6 61°; C8-C9-N10-N11 -115°; N10-N11-C12-C13 9°; S2 on C5 equatorial; N10 on C9 equatorial	0.55
3	H19-N1-S2-O3 3°; N1-S2-C5-C6 60°; C8-C9-N10-N11 -122°; N10-N11-C12-C13 -3°; S2 on C5 equatorial; N10 on C9 equatorial	0.56
4	H19-N1-S2-O3 3°; N1-S2-C5-C6 175°; C8-C9-N10-N11 -118°; N10-N11-C12-C13 -163°; S2 on C5 equatorial; N10 on C9 equatorial	2.77
5	H19-N1-S2-O3 129°; N1-S2-C5-C6 62°; C8-C9-N10-N11 -121°; N10-N11-C12-C13 -170°; S2 on C5 equatorial; N10 on C9 equatorial	3.61